## Computed bond dissociation enthalpies (isolated molecules, 298.15 K, machine-learned potential, ±0.6 kcal/mol)

### CC(=O)OC(CC=O)COc1ccccc1

bond	radicals formed	bond dissociation enthalpy (kcal/mol)
C-C	methyl radical, [CH3] + O=[C]OC(CC=O)COc1ccccc1	94.7
C-O	acetyl radical, C[C]=O + [O]C(CC=O)COc1ccccc1	100.7
C-O	CC([O])=O + O=CC[CH]COc1ccccc1	89.6
C-C	CC(=O)O[CH]COc1ccccc1 + [CH2]C=O	83.1
C-C	[CH2]C(COc1ccccc1)OC(C)=O + formyl radical, [CH]=O	84.8
C-C	CC(=O)O[CH]CC=O + [CH2]Oc1ccccc1	87.7
C-O	[CH2]C(CC=O)OC(C)=O + phenoxy radical, [O]c1ccccc1	67.8
C-O	CC(=O)OC(C[O])CC=O + phenyl radical, [c]1ccccc1	101.4
C-H	[CH2]C(=O)OC(CC=O)COc1ccccc1 + hydrogen atom, [H]	98.5
C-H	CC(=O)O[C](CC=O)COc1ccccc1 + hydrogen atom, [H]	100.7
C-H	CC(=O)OC([CH]C=O)COc1ccccc1 + hydrogen atom, [H]	92.7
C-H	CC(=O)OC(C[C]=O)COc1ccccc1 + hydrogen atom, [H]	89.9
C-H	CC(=O)OC([CH]Oc1ccccc1)CC=O + hydrogen atom, [H]	97.3
C-H	CC(=O)OC(CC=O)COc1[c]cccc1 + hydrogen atom, [H]	112.7
C-H	CC(=O)OC(CC=O)COc1c[c]ccc1 + hydrogen atom, [H]	112.5
C-H	CC(=O)OC(CC=O)COc1cc[c]cc1 + hydrogen atom, [H]	113.7

### O=[N+]([O-])c1ccc2cccc(O)c2c1

bond	radicals formed	bond dissociation enthalpy (kcal/mol)
C-O	O=[N+]([O-])c1ccc2ccc[c]c2c1 + hydroxyl radical, [OH]	112.6
C-H	O=[N+]([O-])c1[c]cc2cccc(O)c2c1 + hydrogen atom, [H]	115.6
C-H	O=[N+]([O-])c1c[c]c2cccc(O)c2c1 + hydrogen atom, [H]	113.9
C-H	O=[N+]([O-])c1ccc2[c]ccc(O)c2c1 + hydrogen atom, [H]	114.4
C-H	O=[N+]([O-])c1ccc2c[c]cc(O)c2c1 + hydrogen atom, [H]	113.0
C-H	O=[N+]([O-])c1ccc2cc[c]c(O)c2c1 + hydrogen atom, [H]	114.0
O-H	[O]c1cccc2ccc([N+](=O)[O-])cc12 + hydrogen atom, [H]	83.3
C-H	O=[N+]([O-])c1[c]c2c(O)cccc2cc1 + hydrogen atom, [H]	115.1
C-N	O=[N+][O-] + Oc1cccc2cc[c]cc12	74.0

### COC(C)=NCC(=O)O

bond	radicals formed	bond dissociation enthalpy (kcal/mol)
C-O	methyl radical, [CH3] + CC([O])=NCC(=O)O	75.7
C-O	methoxy radical, C[O] + C[C]=NCC(=O)O	99.4
C-C	CO[C]=NCC(=O)O + methyl radical, [CH3]	97.7
C-N	COC(C)=[N] + [CH2]C(=O)O	76.8
C-C	[CH2]N=C(C)OC + O=[C]O	82.4
C-O	COC(C)=NC[C]=O + hydroxyl radical, [OH]	110.0
C-H	[CH2]OC(C)=NCC(=O)O + hydrogen atom, [H]	100.1
C-H	[CH2]C(=NCC(=O)O)OC + hydrogen atom, [H]	96.2
C-H	COC(C)=N[CH]C(=O)O + hydrogen atom, [H]	84.2
O-H	COC(C)=NCC([O])=O + hydrogen atom, [H]	111.2

### CCC1CC(C(F)(F)F)CO1

bond	radicals formed	bond dissociation enthalpy (kcal/mol)
C-C	methyl radical, [CH3] + [CH2]C1CC(C(F)(F)F)CO1	91.0
C-C	ethyl radical, [CH2]C + FC(F)(F)C1C[CH]OC1	86.7
C-C	CCC1C[CH]CO1 + F[C](F)F	99.1
C-F	CCC1CC([C](F)F)CO1 + fluorine atom, [F]	128.0
C-H	[CH2]CC1CC(C(F)(F)F)CO1 + hydrogen atom, [H]	101.7
C-H	C[CH]C1CC(C(F)(F)F)CO1 + hydrogen atom, [H]	100.3
C-H	CC[C]1CC(C(F)(F)F)CO1 + hydrogen atom, [H]	94.5
C-H	CCC1[CH]C(C(F)(F)F)CO1 + hydrogen atom, [H]	99.7
C-H	CCC1C[C](C(F)(F)F)CO1 + hydrogen atom, [H]	99.6
C-H	CCC1CC(C(F)(F)F)[CH]O1 + hydrogen atom, [H]	93.7